Enthalpies of isomers (computed, gas phase, 298.15 K)

**C12H20N2 (±0.2 kcal/mol)**

isomer: relative enthalpy (kcal/mol)
- C#CN1CC[C@]2(CC)NC[C@@H]2[C@H]1CC: 0.4
- C#CN1CC[C@]2(CC)NC[C@H]2[C@@H]1CC: 13.3
- C#CN1CC[C@]2(CC)NC[C@@H]2[C@@H]1CC: 0.0
- C#CN1CC[C@]2(CC)NC[C@H]2[C@H]1CC: 15.9

**C7H4ClN3OS (±0.2 kcal/mol)**

- O/N=C/c1ncc2scnc2c1Cl: 0.9
- O/N=C\c1ncc2scnc2c1Cl: 0.0

**C7H5ClO2 (±0.2 kcal/mol)**

- [O-]/[O+]=C/c1ccc(Cl)cc1: 1.4
- [O-]/[O+]=C\c1ccc(Cl)cc1: 0.0

**C10H12N6O4S2 (±0.9 kcal/mol)**

- Cc1snnc1S(=O)(=O)[C@H]1CNCNc2oc(C(N)=O)nc21: 8.8
- COC(=O)c1nc(O[C@H]2CSS[C@@]2(N)NC(C)=O)n(C#N)n1: 0.0

**C5H8BNO3 (±0.2 kcal/mol)**

- C=C[C@H]1C(=O)N[C@@H]1B(O)O: 0.0
- C=C[C@H]1C(=O)N[C@H]1B(O)O: 0.2

**C5H9FOSi (±0.18 kcal/mol)**

- O=C(/C=C/CF)C[SiH3]: 0.4
- O=C(/C=C\CF)C[SiH3]: 0.0

**C5H8N4O2S (±0.5 kcal/mol)**

- NNc1ccnc(S(N)(=O)=O)c1: 24.1
- NNc1ccc(S(N)(=O)=O)nc1: 27.6
- CNc1sc([N+](=O)[O-])cc1NN: 96.2
- CS(=O)(=O)[C@H](N)c1cnncn1: 35.4
- O=S(=O)(NC1CC1)c1ncn[nH]1: 38.5
- NNc1ccc(S(N)(=O)=O)cn1: 20.8
- CO[C@H](Cc1nnsn1)C(N)=O: 13.5
- CC(=O)N[C@H](O)Cc1nnsn1: 0.0

**C4H5NO2S (±0.4 kcal/mol)**

- C[S@](=O)c1ccno1: 45.0
- CSc1nc(O)co1: 0.0
- COc1cc(S)on1: 31.9
- C[S@](=O)c1ccon1: 44.3